## Tautomers, calculated (gas phase, 298.15 K, from a machine-learned potential, ±1.5 kJ/mol)

tautomer A: tautomer B, ΔH (A to B) (kJ/mol), ΔG (A to B) (kJ/mol)
- C=C(O)OOC(C)=O: CC(=O)OOC(C)=O, -97, -100
- C=C(O)OOC(=C)O: CC(=O)OOC(C)=O, -202, -204
- C=C1NC=NN1C(=O)O: Cc1ncnn1C(=O)O, -103, -102
- C=C1N=CNN1C(=O)O: Cc1ncnn1C(=O)O, -143, -143
- O=CC(O)N=CC1CO1: O=C(CO)N=CC1CO1, -29, -31
- OC=C(O)N=CC1CO1: O=C(CO)N=CC1CO1, -57, -58
- CC(=O)CN=C(O)CF: CC(=O)CNC(=O)CF, -71, -77
- C=C(O)CNC(O)=CF: CC(=O)CNC(=O)CF, -165, -172
- C=C(O)CNC(=O)CF: CC(=O)CNC(=O)CF, -55, -59
- CC(O)=CN=C(O)CF: CC(=O)CNC(=O)CF, -80, -84
- [O-][N+](O)=CC(O)O: O=[N+]([O-])CC(O)O, -56, -56
- O=C(Cl)CC=CO: O=CCCC(=O)Cl, -40, -38
- OC=CC=C(O)Cl: O=CCCC(=O)Cl, -101, -97
- O=CCC=C(O)Cl: O=CCCC(=O)Cl, -79, -82
- OC(O)=CC(O)CF: O=C(O)CC(O)CF, -92, -93
- C=C(O)NC(Br)CC: CCC(Br)NC(C)=O, -93, -97
- CCC(Br)N=C(C)O: CCC(Br)NC(C)=O, -49, -52
- NC1C=C(O)N(Br)C1: NC1CC(=O)N(Br)C1, -86, -85
- C=CC(O)=CS(C)(=O)=O: C=CC(=O)CS(C)(=O)=O, -8, -10
- C=C(O)ONC=O: CC(=O)ON=CO, -91, -94
- C=C(O)ON=CO: CC(=O)ON=CO, -95, -95
- CC(=O)ONC=O: CC(=O)ON=CO, 10, 12
- OC(=CF)CCF: O=C(CF)CCF, -36, -39
- OC(=CCF)CF: O=C(CF)CCF, -36, -39